Calculated positions (Å), relaxed molecules. Atoms in the order of the SMILES, hydrogens last

atom x y z
C1 -2.830 2.346 0.761
C2 -2.553 1.180 0.897
C3 -2.172 -0.223 1.056
C4 -0.658 -0.432 0.948
C5 -0.099 -0.030 -0.411
C6 -0.565 -0.994 -1.475
O7 -1.044 -2.084 -1.289
O8 -0.361 -0.507 -2.718
C9 1.443 0.070 -0.456
C10 2.123 -1.225 -0.021
C11 1.941 1.251 0.369
H12 -3.093 3.368 0.647
H13 -2.518 -0.576 2.028
H14 -2.682 -0.826 0.304
H15 -0.168 0.153 1.725
H16 -0.445 -1.484 1.132
H17 -0.491 0.952 -0.688
H18 -0.665 -1.193 -3.327
H19 1.707 0.261 -1.499
H20 1.760 -2.085 -0.585
H21 1.949 -1.420 1.038
H22 3.199 -1.151 -0.172
H23 1.455 2.178 0.064
H24 3.016 1.372 0.239
H25 1.755 1.104 1.433

Bonds of each atom but hydrogen, with their lengths:
C1: C2 1.206, H12 1.061
C2: C1 1.206, C3 1.462
C3: C2 1.462, C4 1.532, H13 1.090, H14 1.091
C4: C3 1.532, C5 1.523, H15 1.089, H16 1.089
C5: C4 1.523, C6 1.509, C9 1.546, H17 1.093
C6: C5 1.509, O7 1.205, O8 1.350
O7: C6 1.205
O8: C6 1.350, H18 0.966
C9: C5 1.546, C10 1.526, C11 1.524, H19 1.093
C10: C9 1.526, H20 1.091, H21 1.091, H22 1.089
C11: C9 1.524, H23 1.090, H24 1.090, H25 1.090

Double bond: C6=O7
Triple bond: C1#C2

SMILES: C#CCC[C@H](C(=O)O)C(C)C

atom x y z
O1 0.832 -3.968 2.230
C2 0.455 -3.216 1.369
O3 -0.712 -3.422 0.738
C4 1.260 -2.033 0.981
C5 0.931 -1.054 0.126
O6 -0.222 -1.179 -0.632
C7 -1.030 -0.052 -0.747
C8 -1.417 0.338 -2.018
C9 -2.275 1.424 -2.156
C10 -2.731 2.106 -1.033
C11 -2.336 1.694 0.236
C12 -1.484 0.607 0.387
C13 1.724 0.157 -0.161
C14 2.991 0.471 0.581
C15 1.770 1.292 0.842
H16 -0.833 -2.726 0.075
H17 2.213 -1.981 1.482
H18 -1.050 -0.208 -2.875
H19 -2.585 1.737 -3.142
H20 -3.395 2.951 -1.145
H21 -2.695 2.215 1.112
H22 -1.179 0.263 1.366
H23 1.687 0.454 -1.200
H24 3.314 -0.209 1.354
H25 3.789 0.910 0.003
H26 1.720 2.297 0.453
H27 1.255 1.128 1.775

Bonds of each atom but hydrogen, with their lengths:
O1: C2 1.204
C2: O1 1.204, O3 1.343, C4 1.483
O3: C2 1.343, H16 0.969
C4: C2 1.483, C5 1.341, H17 1.078
C5: C4 1.341, O6 1.385, C13 1.476
O6: C5 1.385, C7 1.391
C7: O6 1.391, C8 1.385, C12 1.388
C8: C7 1.385, C9 1.391, H18 1.080
C9: C8 1.391, C10 1.391, H19 1.080
C10: C9 1.391, C11 1.391, H20 1.080
C11: C10 1.391, C12 1.389, H21 1.081
C12: C7 1.388, C11 1.389, H22 1.082
C13: C5 1.476, C14 1.501, C15 1.515, H23 1.081
C14: C13 1.501, C15 1.494, H24 1.079, H25 1.079
C15: C13 1.515, C14 1.494, H26 1.079, H27 1.078

Double bonds: O1=C2, C4=C5
Aromatic bonds: C7:C8, C7:C12, C8:C9, C9:C10, C10:C11, C11:C12

SMILES: O=C(O)/C=C(\Oc1ccccc1)C1CC1